Conformers (computed, isolated molecules, atoms numbered as in the SMILES, hydrogens last, machine-learned potential, ±0.4 kJ/mol)

O=S(=O)(NCO[C@]12CCCCC[C@@H]1CNCO2)c1nnc(F)s1:

conformer: shape | ΔE (kJ/mol)
1: O1-S2-N4-C5 -175°; S2-N4-C5-O6 -71°; N4-C5-O6-C7 -164°; C5-O6-C7-C8 -58°; O1-S2-C18-N19 -65°; O6 on C7 axial; C8 on C7 equatorial; C12 on C13 equatorial | 0.0
2: O1-S2-N4-C5 45°; S2-N4-C5-O6 -145°; N4-C5-O6-C7 100°; C5-O6-C7-C8 -59°; O1-S2-C18-N19 -127°; O6 on C7 axial; C8 on C7 equatorial; C12 on C13 equatorial | 6.5
3: O1-S2-N4-C5 42°; S2-N4-C5-O6 -142°; N4-C5-O6-C7 102°; C5-O6-C7-C8 -59°; O1-S2-C18-N19 -111°; O6 on C7 axial; C8 on C7 equatorial; C12 on C13 equatorial | 6.9
4: O1-S2-N4-C5 47°; S2-N4-C5-O6 78°; N4-C5-O6-C7 157°; C5-O6-C7-C8 -71°; O1-S2-C18-N19 -21°; O6 on C7 axial; C8 on C7 equatorial; C12 on C13 equatorial | 6.9
5: O1-S2-N4-C5 -173°; S2-N4-C5-O6 -71°; N4-C5-O6-C7 -160°; C5-O6-C7-C8 -56°; O1-S2-C18-N19 -64°; O6 on C7 axial; C8 on C7 equatorial; C12 on C13 equatorial | 19.8

O=S(=O)(NCOc1ccccc1)c1cnns1:

1: O1-S2-N4-C5 174°; S2-N4-C5-O6 67°; N4-C5-O6-C7 61°; C5-O6-C7-C8 -162°; O1-S2-C13-C14 -146° | 0.0
2: O1-S2-N4-C5 -47°; S2-N4-C5-O6 -79°; N4-C5-O6-C7 167°; C5-O6-C7-C8 9°; O1-S2-C13-C14 -163° | 8.0
3: O1-S2-N4-C5 -153°; S2-N4-C5-O6 -123°; N4-C5-O6-C7 68°; C5-O6-C7-C8 -147°; O1-S2-C13-C14 111° | 9.0
4: O1-S2-N4-C5 -17°; S2-N4-C5-O6 -115°; N4-C5-O6-C7 69°; C5-O6-C7-C8 32°; O1-S2-C13-C14 145° | 10.7
5: O1-S2-N4-C5 -36°; S2-N4-C5-O6 -90°; N4-C5-O6-C7 180°; C5-O6-C7-C8 179°; O1-S2-C13-C14 129° | 16.5

O=S(=O)(NCOc1ccnc2c1CSCC2)[C@H]1[C@H]2CCSC[C@H]21:

1: O1-S2-N4-C5 178°; S2-N4-C5-O6 86°; N4-C5-O6-C7 -178°; C5-O6-C7-C8 4°; O1-S2-C17-C18 -166° | 0.0
2: O1-S2-N4-C5 45°; S2-N4-C5-O6 83°; N4-C5-O6-C7 -175°; C5-O6-C7-C8 0°; O1-S2-C17-C18 -31° | 3.0
3: O1-S2-N4-C5 33°; S2-N4-C5-O6 -72°; N4-C5-O6-C7 125°; C5-O6-C7-C8 42°; O1-S2-C17-C18 -29° | 16.0
4: O1-S2-N4-C5 -176°; S2-N4-C5-O6 148°; N4-C5-O6-C7 -73°; C5-O6-C7-C8 -2°; O1-S2-C17-C18 86° | 16.3
5: O1-S2-N4-C5 17°; S2-N4-C5-O6 -80°; N4-C5-O6-C7 177°; C5-O6-C7-C8 3°; O1-S2-C17-C18 -31° | 16.5

O=S(=O)(NCOc1ccnc2c1CSCC2)[C@H]1[C@H]2CCSC[C@@H]21:

1: O1-S2-N4-C5 11°; S2-N4-C5-O6 -81°; N4-C5-O6-C7 176°; C5-O6-C7-C8 3°; O1-S2-C17-C18 -33°; C17 on C18 equatorial; C17 on C23 equatorial | 0.0
2: O1-S2-N4-C5 173°; S2-N4-C5-O6 -59°; N4-C5-O6-C7 -61°; C5-O6-C7-C8 -23°; O1-S2-C17-C18 -168°; C17 on C18 equatorial; C17 on C23 equatorial | 1.5
3: O1-S2-N4-C5 175°; S2-N4-C5-O6 -57°; N4-C5-O6-C7 -61°; C5-O6-C7-C8 -23°; O1-S2-C17-C18 -167°; C17 on C18 equatorial; C17 on C23 equatorial | 1.7
4: O1-S2-N4-C5 172°; S2-N4-C5-O6 -65°; N4-C5-O6-C7 153°; C5-O6-C7-C8 36°; O1-S2-C17-C18 -169° | 4.2
5: O1-S2-N4-C5 173°; S2-N4-C5-O6 -146°; N4-C5-O6-C7 76°; C5-O6-C7-C8 0°; O1-S2-C17-C18 -38° | 5.9

O=S(=O)(NCOc1ccnc2c1CSCC2)[C@H]1[C@@H]2CCSC[C@H]21:

1: O1-S2-N4-C5 -45°; S2-N4-C5-O6 -67°; N4-C5-O6-C7 -66°; C5-O6-C7-C8 -10°; O1-S2-C17-C18 -174°; C17 on C18 equatorial; C17 on C23 equatorial | 0.0
2: O1-S2-N4-C5 -43°; S2-N4-C5-O6 -67°; N4-C5-O6-C7 -65°; C5-O6-C7-C8 -12°; O1-S2-C17-C18 -174° | 12.7
3: O1-S2-N4-C5 -174°; S2-N4-C5-O6 64°; N4-C5-O6-C7 -148°; C5-O6-C7-C8 -37°; O1-S2-C17-C18 101°; C17 on C18 equatorial; C17 on C23 equatorial | 17.3
4: O1-S2-N4-C5 39°; S2-N4-C5-O6 -146°; N4-C5-O6-C7 71°; C5-O6-C7-C8 6°; O1-S2-C17-C18 98°; C17 on C18 equatorial; C17 on C23 equatorial | 22.8
5: O1-S2-N4-C5 -43°; S2-N4-C5-O6 146°; N4-C5-O6-C7 -76°; C5-O6-C7-C8 0°; O1-S2-C17-C18 -165°; C17 on C18 equatorial; C17 on C23 equatorial | 23.2

O=S(=O)(NCS[C@H]1CCCCN1)[C@@]12CCCN[C@@H]1C2:

1: O1-S2-N4-C5 46°; S2-N4-C5-S6 95°; N4-C5-S6-C7 69°; C5-S6-C7-C8 169°; O1-S2-C13-C14 -36°; hydrogen bond N4-H···N12 2.14 Å | 0.0
2: O1-S2-N4-C5 -95°; S2-N4-C5-S6 106°; N4-C5-S6-C7 -73°; C5-S6-C7-C8 176°; O1-S2-C13-C14 178° | 12.7
3: O1-S2-N4-C5 9°; S2-N4-C5-S6 -116°; N4-C5-S6-C7 75°; C5-S6-C7-C8 -86°; O1-S2-C13-C14 -52°; hydrogen bond N12-H···O1 2.12 Å | 17.8
4: O1-S2-N4-C5 -157°; S2-N4-C5-S6 -173°; N4-C5-S6-C7 -158°; C5-S6-C7-C8 178°; O1-S2-C13-C14 -46° | 24.2
5: O1-S2-N4-C5 24°; S2-N4-C5-S6 95°; N4-C5-S6-C7 59°; C5-S6-C7-C8 64°; O1-S2-C13-C14 -174° | 25.8